Bond lengths and angles of ONc1cccc([C@H](CF)CCS[C@H]2CCCO2)c1 (calculated, gas phase, atoms numbered as in the SMILES, hydrogens last)

bond	length (Å)
O1-N2	1.423
N2-C3	1.415
C3:C4	1.394
C4:C5	1.387
C5:C6	1.391
C6:C7	1.395
C7-C8	1.511
C8-C9	1.518
C9-F10	1.390
C8-C11	1.531
C11-C12	1.522
C12-S13	1.811
S13-C14	1.821
C14-C15	1.539
C15-C16	1.541
C16-C17	1.524
C17-O18	1.427
C7:C19	1.394
C19:C3	1.391
O18-C14	1.408

angle	value (degrees)
O1-N2-C3	112.1
N2-C3-C4	118.0
N2-C3-C19	121.9
C4-C3-C19	120.0
C3-C4-C5	119.6
C4-C5-C6	120.6
C5-C6-C7	120.0
C6-C7-C8	121.0
C6-C7-C19	119.4
C8-C7-C19	119.6
C7-C8-C9	109.4
C7-C8-C11	112.6
C9-C8-C11	110.9
C8-C9-F10	110.0